Isomers (calculated, gas phase, 298.15 K)

**C15H13Cl (±0.7 kcal/mol)**

| isomer | relative enthalpy (kcal/mol) |
| --- | --- |
| Cc1ccc(/C=C/c2cccc(Cl)c2)cc1 | 0.0 |
| C/C=C/c1cccc(-c2ccc(Cl)cc2)c1 | 0.7 |
| C=C(C)c1cccc(-c2ccc(Cl)cc2)c1 | 1.0 |
| ClC/C=C/c1cccc(-c2ccccc2)c1 | 2.6 |
| C=CCc1ccc(-c2ccc(Cl)cc2)cc1 | 5.2 |
| Clc1ccc(-c2cccc(C3CC3)c2)cc1 | 10.4 |
| Clc1ccc(-c2ccc(C3CC3)cc2)cc1 | 10.5 |
| C#CC/C=C/C=C/C=C/c1ccc(Cl)cc1 | 64.3 |

**C5H8O2S (±0.18 kcal/mol)**

| isomer | relative enthalpy (kcal/mol) |
| --- | --- |
| COC(=O)/C=C/SC | 0.0 |
| COC(=O)/C=C\SC | 0.2 |

**C16H17NO (±0.8 kcal/mol)**

| isomer | relative enthalpy (kcal/mol) |
| --- | --- |
| O=C(Cc1ccccc1)NCCc1ccccc1 | 0.0 |
| Nc1ccc(C[C@@H](C=O)Cc2ccccc2)cc1 | 15.9 |